**Geometry (calculated, isolated molecules, Å, at the energy minimum)**

16
C5H8N2O
H -0.881 -0.755 2.078
H 2.645 0.808 -0.640
O 1.318 -0.701 -0.454
C -0.639 -0.608 1.034
C 0.519 -1.397 0.486
N -2.092 1.367 -1.638
N -2.832 2.079 -2.127
C 2.018 0.376 0.134
H 0.159 -2.280 -0.044
H -2.232 0.731 0.829
H 2.650 0.025 0.955
H 1.333 1.137 0.515
H 1.147 -1.742 1.315
H -0.456 0.174 -1.697
C -1.411 0.234 0.325
C -1.246 0.551 -1.071

Structure: COC/C=C\C=[N+]=[N-]